Computed geometry and vibrations (gas phase, Å, at the energy minimum)

O=C1[C@@H](CO)CC[C@@H]1C1CCC1, C10H16O2:

28
O=C1[C@@H](CO)CC[C@@H]1C1CCC1
H 2.6336 -1.1153 0.2088
C -2.2357 0.4741 -1.3802
C -0.7772 1.9313 -1.9825
C 1.2934 -2.3453 2.2194
C 1.0801 -0.9351 1.6930
C 1.5118 0.7235 0.0022
H 0.3646 -0.5928 -1.2630
H 1.4331 -3.0263 1.3706
H -1.1807 1.6260 0.1304
H 2.1037 1.0454 -0.8521
H -0.1879 1.4277 -2.7507
H -2.6187 1.6611 -3.2754
H 0.8644 -0.2784 2.5435
C -2.2892 1.7536 -2.2435
H 3.0197 0.0614 1.4626
H -2.8669 2.5362 -1.7541
H 1.3042 1.6058 0.6135
C -0.1239 -0.8518 0.7661
H 2.1982 -2.3837 2.8245
H -3.0692 0.2486 -0.7214
H -2.0207 -0.4038 -1.9903
H -0.5783 -2.6211 2.5392
O -1.1649 -1.4531 0.9265
O 0.2303 -2.7706 3.0428
C -0.9369 1.0180 -0.7456
C 0.1891 0.0691 -0.4045
H -0.3875 2.9364 -1.8355
C 2.2115 -0.3411 0.8557

Vibrational wavenumbers, cm⁻¹: 31, 61, 101, 117, 150, 187, 213, 256, 299, 355, 361, 411, 484, 546, 559, 598, 646, 705, 749, 791, 811, 886, 913, 928, 936, 957, 967, 974, 986, 1009, 1042, 1082, 1098, 1117, 1120, 1157, 1186, 1190, 1203, 1208, 1227, 1246, 1258, 1260, 1271, 1282, 1290, 1294, 1307, 1334, 1346, 1363, 1386, 1403, 1457, 1482, 1491, 1498, 1509, 1518, 1520, 1773, 2987, 2994, 3021, 3032, 3035, 3040, 3050, 3063, 3068, 3090, 3110, 3112, 3114, 3126, 3139, 3757
Zero-point energy: 6.735 eV
Entropy at 298.15 K (vibrations below 60 cm^-1 counted as 60): 445.8 J/(mol K)
Rotational constants (GHz): 1.993, 0.531, 0.436

O=C1[C@H](CCl)CC[C@@H]1CO, C7H11ClO2:

21
O=C1[C@H](CCl)CC[C@@H]1CO
H 2.2743 1.8898 -0.9393
H 0.8197 -2.1861 0.4807
H 0.3613 -2.2952 -1.9188
O 1.7315 -0.1506 -1.1800
H -0.9400 -3.0588 -0.9713
C 0.1127 -1.4713 0.0507
H 0.1711 3.0731 0.4846
C -0.9755 0.5295 0.9651
H -1.3039 1.0042 1.8869
C -0.4357 -2.1252 -1.2011
C 0.9014 -0.2107 -0.3015
Cl -1.6426 -1.0854 -2.0195
H -1.8994 -1.4584 0.9149
H 1.0927 0.9453 1.4508
O 1.9204 2.6083 -0.4044
H -0.0150 2.2477 -1.0651
H -1.6674 0.8155 0.1720
C 0.5737 2.2780 -0.1411
C 0.4416 0.9413 0.5687
C -0.9243 -1.0050 1.0837
H -0.5966 -1.2859 2.0841

Vibrational wavenumbers, cm⁻¹: 38, 84, 127, 156, 185, 208, 270, 304, 394, 445, 520, 546, 575, 602, 668, 698, 804, 830, 901, 926, 949, 994, 1032, 1064, 1080, 1096, 1123, 1152, 1177, 1191, 1219, 1234, 1273, 1306, 1314, 1336, 1344, 1355, 1374, 1393, 1449, 1480, 1494, 1508, 1518, 1783, 3002, 3019, 3042, 3062, 3064, 3096, 3097, 3111, 3123, 3162, 3780
Zero-point energy: 4.778 eV
Entropy at 298.15 K (vibrations below 60 cm^-1 counted as 60): 413.1 J/(mol K)
Rotational constants (GHz): 1.740, 0.785, 0.729

O=C1[C@@H](CO)CC[C@H]1Oc1ccccc1, C12H14O3:

29
O=C1[C@@H](CO)CC[C@H]1Oc1ccccc1
C -1.8982 0.2993 1.7597
C 2.0620 1.1219 -2.7573
H -3.2340 1.5235 0.0005
H 0.4236 0.4643 3.2606
H 1.0779 -1.0607 2.6446
O -3.8601 0.9727 0.4827
C 2.4323 -1.2401 -2.9575
H 1.0057 1.7767 -1.0065
H -3.8098 -0.6769 1.6390
C -0.8807 0.9745 0.8542
C 0.5120 0.3763 1.1282
C 1.8158 -1.4435 -1.7332
O 0.7389 -0.6666 0.1851
H 1.3082 1.1194 1.0842
C 2.5634 0.0466 -3.4756
C 1.3221 -0.3539 -1.0170
C -1.1106 -0.8238 2.4358
C 0.3284 -0.2910 2.4779
H -1.4970 -1.0694 3.4221
C -3.1359 -0.1292 0.9820
H 1.7139 -2.4329 -1.3109
H -2.8326 -0.8060 0.1746
H 2.1436 2.1238 -3.1544
H -1.1492 -1.7248 1.8217
H -2.2019 1.0500 2.4969
H 3.0451 0.2047 -4.4293
O -1.1339 1.8187 0.0245
H 2.8175 -2.0881 -3.5058
C 1.4335 0.9344 -1.5265

Vibrational wavenumbers, cm⁻¹: 19, 48, 69, 98, 156, 164, 199, 222, 253, 307, 340, 397, 420, 438, 490, 513, 514, 564, 605, 620, 650, 675, 703, 765, 801, 833, 837, 872, 907, 932, 938, 980, 998, 1003, 1010, 1020, 1047, 1051, 1087, 1098, 1108, 1119, 1170, 1182, 1198, 1199, 1209, 1218, 1266, 1286, 1301, 1325, 1336, 1347, 1354, 1362, 1375, 1384, 1451, 1483, 1492, 1505, 1522, 1532, 1639, 1649, 1783, 2997, 3030, 3052, 3060, 3082, 3094, 3120, 3130, 3185, 3192, 3204, 3212, 3229, 3774
Zero-point energy: 6.559 eV
Entropy at 298.15 K (vibrations below 60 cm^-1 counted as 60): 476.8 J/(mol K)
Rotational constants (GHz): 1.170, 0.352, 0.316